**Calculated effects of one substituent (gas phase, 298.15 K, ±0.6 kcal/mol)**

Bond dissociation enthalpy

substituent: molecule, product, bond dissociation enthalpy (kcal/mol)
- vinyl: C=CCNC(=O)OCC1CC1, C=CCNC(=O)O[CH]C1CC1 + [H], 96.5
- methyl: CCNC(=O)OCC1CC1, CCNC(=O)O[CH]C1CC1 + [H], 96.6
- acetamido: CC(=O)NCNC(=O)OCC1CC1, CC(=O)NCNC(=O)O[CH]C1CC1 + [H], 96.6
- H: CNC(=O)OCC1CC1, CNC(=O)O[CH]C1CC1 + [H], 96.6
- hydroxy: O=C(NCO)OCC1CC1, O=C(NCO)O[CH]C1CC1 + [H], 96.7
- ethyl: CCCNC(=O)OCC1CC1, CCCNC(=O)O[CH]C1CC1 + [H], 96.7
- hydroxymethyl: O=C(NCCO)OCC1CC1, O=C(NCCO)O[CH]C1CC1 + [H], 97.0
- methoxycarbonyl: COC(=O)CNC(=O)OCC1CC1, COC(=O)CNC(=O)O[CH]C1CC1 + [H], 97.3

Deprotonation enthalpy

substituent: molecule, product, deprotonation enthalpy (kcal/mol)
- nitro: CC(=O)OCNC(=O)NC[N+](=O)[O-], CC(=O)OC[N-]C(=O)NC[N+](=O)[O-], 343.7
- carbamoyl: CC(=O)OCNC(=O)NCC(N)=O, CC(=O)OC[N-]C(=O)NCC(N)=O, 344.6
- chloro: CC(=O)OCNC(=O)NCCl, CC(=O)OC[N-]C(=O)NCCl, 345.3
- formyl: CC(=O)OCNC(=O)NCC=O, CC(=O)OC[N-]C(=O)NCC=O, 348.8
- hydroxy: CC(=O)OCNC(=O)NCO, CC(=O)OC[N-]C(=O)NCO, 349.0
- ethynyl: C#CCNC(=O)NCOC(C)=O, C#CCNC(=O)[N-]COC(C)=O, 350.5
- aminomethyl: CC(=O)OCNC(=O)NCCN, CC(=O)OC[N-]C(=O)NCCN, 350.9
- benzyl: CC(=O)OCNC(=O)NCCc1ccccc1, CC(=O)OC[N-]C(=O)NCCc1ccccc1, 351.8

Proton affinity

substituent: molecule, product, proton affinity (kcal/mol)
- cyano: CC(C)(C)CC(O)C#N, CC(C)(C)CC([OH2+])C#N, 177.3
- bromo: CC(C)(C)CC(O)Br, CC(C)(C)CC([OH2+])Br, 182.2
- H: CC(C)(C)CCO, CC(C)(C)CC[OH2+], 192.2
- methyl: CC(O)CC(C)(C)C, CC([OH2+])CC(C)(C)C, 196.6
- allyl: C=CCC(O)CC(C)(C)C, C=CCC([OH2+])CC(C)(C)C, 200.4
- 4-methylphenyl: Cc1ccc(C(O)CC(C)(C)C)cc1, Cc1ccc(C([OH2+])CC(C)(C)C)cc1, 201.3
- trimethylsilyl: CC(C)(C)CC(O)[Si](C)(C)C, CC(C)(C)CC([OH2+])[Si](C)(C)C, 201.6
- carboxymethyl: CC(C)(C)CC(O)CC(=O)O, CC(C)(C)CC([OH2+])CC(=O)O, 206.1